Effects of one substituent (computed, gas phase, 298.15 K, from a machine-learned potential, ±0.5 kcal/mol)

Bond dissociation enthalpy

| substituent | molecule | product | bond dissociation enthalpy (kcal/mol) |
| --- | --- | --- | --- |
| cyano | CC(=O)CC(=O)C#N | C[C]=O + [CH2]C(=O)C#N | 74.3 |
| carboxy | CC(=O)CC(=O)C(=O)O | C[C]=O + [CH2]C(=O)C(=O)O | 75.1 |
| difluoromethyl | CC(=O)CC(=O)C(F)F | C[C]=O + [CH2]C(=O)C(F)F | 75.4 |
| nitro | CC(=O)CC(=O)[N+](=O)[O-] | C[C]=O + [CH2]C(=O)[N+](=O)[O-] | 76.2 |
| bromo | CC(=O)CC(=O)Br | C[C]=O + [CH2]C(=O)Br | 76.2 |
| chloro | CC(=O)CC(=O)Cl | C[C]=O + [CH2]C(=O)Cl | 76.3 |
| trimethylsilyl | CC(=O)CC(=O)[Si](C)(C)C | C[C]=O + [CH2]C(=O)[Si](C)(C)C | 76.7 |
| cyclopropyl | CC(=O)CC(=O)C1CC1 | C[C]=O + [CH2]C(=O)C1CC1 | 77.0 |
| methylthio | CSC(=O)CC(C)=O | [CH2]C(=O)SC + C[C]=O | 77.1 |
| methyl | acetylacetone (CC(=O)CC(C)=O) | C[C]=O + [CH2]C(C)=O | 77.2 |
| 4-(trifluoromethyl)phenyl | CC(=O)CC(=O)c1ccc(C(F)(F)F)cc1 | C[C]=O + [CH2]C(=O)c1ccc(C(F)(F)F)cc1 | 77.4 |
| benzyl | CC(=O)CC(=O)Cc1ccccc1 | C[C]=O + [CH2]C(=O)Cc1ccccc1 | 77.6 |

| substituent | molecule | product | bond dissociation enthalpy (kcal/mol) |
| --- | --- | --- | --- |
| methylthio | CSc1ccc(Cl)cc1 | CSc1[c]cc(Cl)cc1 + [H] | 111.5 |
| acetyl | CC(=O)c1ccc(Cl)cc1 | CC(=O)c1[c]cc(Cl)cc1 + [H] | 112.0 |
| hydroxymethyl | OCc1ccc(Cl)cc1 | OCc1[c]cc(Cl)cc1 + [H] | 112.2 |
| cyclopropyl | (4-chlorophenyl)cyclopropane (Clc1ccc(C2CC2)cc1) | Clc1c[c]c(C2CC2)cc1 + [H] | 112.3 |
| methyl | Cc1ccc(Cl)cc1 | Cc1[c]cc(Cl)cc1 + [H] | 112.7 |
| phenyl | (4-chlorophenyl)benzene (Clc1ccc(-c2ccccc2)cc1) | Clc1c[c]c(-c2ccccc2)cc1 + [H] | 112.7 |
| methoxy | COc1ccc(Cl)cc1 | COc1[c]cc(Cl)cc1 + [H] | 112.8 |
| benzyl | Clc1ccc(Cc2ccccc2)cc1 | Clc1c[c]c(Cc2ccccc2)cc1 + [H] | 112.8 |
| H | chlorobenzene (Clc1ccccc1) | Clc1c[c]ccc1 + [H] | 112.9 |
| allyl | C=CCc1ccc(Cl)cc1 | C=CCc1[c]cc(Cl)cc1 + [H] | 112.9 |
| trifluoromethyl | FC(F)(F)c1ccc(Cl)cc1 | FC(F)(F)c1[c]cc(Cl)cc1 + [H] | 114.4 |
| chloro | Clc1ccc(Cl)cc1 | Clc1[c]cc(Cl)cc1 + [H] | 114.7 |

Deprotonation enthalpy

| substituent | molecule | product | deprotonation enthalpy (kcal/mol) |
| --- | --- | --- | --- |
| carboxy | O=Cc1cccc(C(=O)NCC(=O)O)c1 | O=Cc1cccc(C(=O)[N-]CC(=O)O)c1 | 328.0 |
| methylsulfonyl | CS(=O)(=O)CNC(=O)c1cccc(C=O)c1 | CS(=O)(=O)C[N-]C(=O)c1cccc(C=O)c1 | 330.3 |
| cyano | N#CCNC(=O)c1cccc(C=O)c1 | N#CC[N-]C(=O)c1cccc(C=O)c1 | 331.1 |
| nitro | O=Cc1cccc(C(=O)NC[N+](=O)[O-])c1 | O=Cc1cccc(C(=O)[N-]C[N+](=O)[O-])c1 | 332.2 |
| mercapto | O=Cc1cccc(C(=O)NCS)c1 | O=Cc1cccc(C(=O)[N-]CS)c1 | 338.4 |
| formyl | O=CCNC(=O)c1cccc(C=O)c1 | O=CC[N-]C(=O)c1cccc(C=O)c1 | 338.6 |
| hydroxy | O=Cc1cccc(C(=O)NCO)c1 | O=Cc1cccc(C(=O)[N-]CO)c1 | 340.2 |
| methylthio | CSCNC(=O)c1cccc(C=O)c1 | CSC[N-]C(=O)c1cccc(C=O)c1 | 341.7 |
| methoxy | COCNC(=O)c1cccc(C=O)c1 | COC[N-]C(=O)c1cccc(C=O)c1 | 342.9 |
| isopropyl | CC(C)CNC(=O)c1cccc(C=O)c1 | CC(C)C[N-]C(=O)c1cccc(C=O)c1 | 345.7 |
| ethyl | CCCNC(=O)c1cccc(C=O)c1 | CCC[N-]C(=O)c1cccc(C=O)c1 | 345.7 |
| methyl | CCNC(=O)c1cccc(C=O)c1 | CC[N-]C(=O)c1cccc(C=O)c1 | 346.4 |